# Electron affinities of radicals, computed (gas phase, 298.15 K, ±0.03 eV)

{"radical": "O=C([N]CC1CC1)OCC1CC1", "anion": "O=C([N-]CC1CC1)OCC1CC1", "electron_affinity_ev": 2.655}
{"radical": "O=C([CH]C1CC1)Nc1cccc(C(=O)O)c1", "anion": "O=C([CH-]C1CC1)Nc1cccc(C(=O)O)c1", "electron_affinity_ev": 1.848}
{"radical": "O=C(CC1CC1)[N]c1cccc(C(=O)O)c1", "anion": "O=C(CC1CC1)[N-]c1cccc(C(=O)O)c1", "electron_affinity_ev": 2.977}
{"radical": "[O]C(=O)c1cccc(NC(=O)CC2CC2)c1", "anion": "O=C(CC1CC1)Nc1cccc(C(=O)[O-])c1", "electron_affinity_ev": 3.724}
{"radical": "[NH]c1ccc2cccc(O)c2c1", "anion": "[NH-]c1ccc2cccc(O)c2c1", "electron_affinity_ev": 1.952}
{"radical": "Nc1ccc2cccc([O])c2c1", "anion": "Nc1ccc2cccc([O-])c2c1", "electron_affinity_ev": 2.103}